## Computed bond strengths (isolated molecules, 298.15 K, from a machine-learned potential, ±0.5 kcal/mol)

### N#Cc1nc(-c2ccccc2)c[nH]1

| bond | radicals formed | bond dissociation enthalpy (kcal/mol) |
| --- | --- | --- |
| N-H | N#CC1=NC(c2ccccc2)=C[N]1 + [H] | 90.2 |
| C-H | N#Cc1nc(-c2c[c]ccc2)c[nH]1 + [H] | 112.8 |
| C-H | N#Cc1nc(-c2cc[c]cc2)c[nH]1 + [H] | 113.1 |
| C-H | N#Cc1nc(-c2[c]cccc2)c[nH]1 + [H] | 114.5 |
| C-H | N#Cc1nc(-c2ccccc2)[c][nH]1 + [H] | 120.4 |
| C-C | N#Cc1n[c]c[nH]1 + [c]1ccccc1 | 125.3 |
| C-C | [C]#N + [c]1nc(-c2ccccc2)c[nH]1 | 134.7 |

### N#Cc1nc(Br)c[nH]1

| bond | radicals formed | bond dissociation enthalpy (kcal/mol) |
| --- | --- | --- |
| C-Br | N#Cc1n[c]c[nH]1 + [Br] | 84.4 |
| N-H | N#CC1=NC(Br)=C[N]1 + [H] | 93.3 |
| C-H | N#Cc1nc(Br)[c][nH]1 + [H] | 122.5 |
| C-C | [C]#N + Brc1c[nH][c]n1 | 134.3 |

### N#Cc1nc(C2CC2)c[nH]1

| bond | radicals formed | bond dissociation enthalpy (kcal/mol) |
| --- | --- | --- |
| N-H | N#CC1=NC(C2CC2)=C[N]1 + [H] | 89.2 |
| C-H | N#Cc1nc([C]2CC2)c[nH]1 + [H] | 100.0 |
| C-H | N#Cc1nc(C2[CH]C2)c[nH]1 + [H] | 107.1 |
| C-C | N#Cc1n[c]c[nH]1 + [CH]1CC1 | 118.7 |
| C-H | N#Cc1nc(C2CC2)[c][nH]1 + [H] | 120.4 |
| C-C | [C]#N + [c]1nc(C2CC2)c[nH]1 | 133.3 |

### N#Cc1nc(C=O)c[nH]1

| bond | radicals formed | bond dissociation enthalpy (kcal/mol) |
| --- | --- | --- |
| C-H | N#Cc1nc([C]=O)c[nH]1 + [H] | 92.9 |
| N-H | N#CC1=NC(C=O)=C[N]1 + [H] | 98.9 |
| C-C | N#Cc1n[c]c[nH]1 + [CH]=O | 104.3 |
| C-H | N#Cc1nc(C=O)[c][nH]1 + [H] | 122.3 |
| C-C | [C]#N + O=Cc1c[nH][c]n1 | 133.6 |

### N#Cc1nc(CN)c[nH]1

| bond | radicals formed | bond dissociation enthalpy (kcal/mol) |
| --- | --- | --- |
| C-N | [CH2]c1c[nH]c(C#N)n1 + [NH2] | 75.6 |
| C-H | N#Cc1nc([CH]N)c[nH]1 + [H] | 81.4 |
| N-H | N#CC1=NC(CN)=C[N]1 + [H] | 94.0 |
| N-H | N#Cc1nc(C[NH])c[nH]1 + [H] | 99.5 |
| C-C | N#Cc1n[c]c[nH]1 + [CH2]N | 102.7 |
| C-H | N#Cc1nc(CN)[c][nH]1 + [H] | 120.8 |
| C-C | [C]#N + NCc1c[nH][c]n1 | 134.6 |

### N#Cc1nc(CO)c[nH]1

| bond | radicals formed | bond dissociation enthalpy (kcal/mol) |
| --- | --- | --- |
| C-H | N#Cc1nc([CH]O)c[nH]1 + [H] | 83.5 |
| C-O | [CH2]c1c[nH]c(C#N)n1 + [OH] | 83.6 |
| N-H | N#CC1=NC(CO)=C[N]1 + [H] | 94.3 |
| O-H | N#Cc1nc(C[O])c[nH]1 + [H] | 105.4 |
| C-C | N#Cc1n[c]c[nH]1 + [CH2]O | 106.4 |
| C-H | N#Cc1nc(CO)[c][nH]1 + [H] | 121.2 |
| C-C | [C]#N + OCc1c[nH][c]n1 | 134.5 |

### N#Cc1nc(Cc2ccccc2)c[nH]1

| bond | radicals formed | bond dissociation enthalpy (kcal/mol) |
| --- | --- | --- |
| C-H | N#Cc1nc([CH]c2ccccc2)c[nH]1 + [H] | 81.6 |
| C-C | [CH2]c1c[nH]c(C#N)n1 + [c]1ccccc1 | 92.5 |
| N-H | N#CC1=NC(Cc2ccccc2)=C[N]1 + [H] | 93.3 |
| C-C | N#Cc1n[c]c[nH]1 + [CH2]c1ccccc1 | 97.7 |
| C-H | N#Cc1nc(Cc2[c]cccc2)c[nH]1 + [H] | 112.4 |
| C-H | N#Cc1nc(Cc2c[c]ccc2)c[nH]1 + [H] | 112.5 |
| C-H | N#Cc1nc(Cc2cc[c]cc2)c[nH]1 + [H] | 112.9 |
| C-H | N#Cc1nc(Cc2ccccc2)[c][nH]1 + [H] | 120.5 |
| C-C | [C]#N + [c]1nc(Cc2ccccc2)c[nH]1 | 134.1 |

### N#Cc1nc(Cl)c[nH]1

| bond | radicals formed | bond dissociation enthalpy (kcal/mol) |
| --- | --- | --- |
| N-H | N#CC1=NC(Cl)=C[N]1 + [H] | 93.1 |
| C-Cl | N#Cc1n[c]c[nH]1 + [Cl] | 99.4 |
| C-H | N#Cc1nc(Cl)[c][nH]1 + [H] | 122.5 |
| C-C | [C]#N + Clc1c[nH][c]n1 | 134.3 |